# Calculated enthalpies of isomers (gas phase, 298.15 K, ±0.2 kcal/mol)

## C6H11NO2S

isomer,enthalpy above the lowest of these (kcal/mol)
CC(C)/C=N\OC(=O)CS,0.9
CC(C)/C=N/OC(=O)CS,0.0

## C12H12F3NO2

isomer,enthalpy above the lowest of these (kcal/mol)
COC/C=N\C(=O)Cc1ccc(C(F)(F)F)cc1,0.3
COC/C=N/C(=O)Cc1ccc(C(F)(F)F)cc1,0.0

## C3H7NOSi

isomer,enthalpy above the lowest of these (kcal/mol)
CC(=O)/N=C/[SiH3],0.6
CC(=O)/N=C\[SiH3],0.0

## C7H14O3

isomer,enthalpy above the lowest of these (kcal/mol)
COO[C@H]1CCC[C@H](O)C1,0.8
COO[C@H]1CCC[C@@H](O)C1,0.0